Geometry, calculated (gas phase, Å, at the energy minimum)

O=C(Oc1nccnc1C(F)F)O[C@@]1(NO)CCC[C@@H]2OCC[C@H]21, C14H17F2N3O5:

41
O=C(Oc1nccnc1C(F)F)O[C@@]1(NO)CCC[C@@H]2OCC[C@H]21
H 3.297 0.238 -0.624
O -0.423 -1.478 0.816
O 0.624 -2.316 -1.931
C -0.737 -0.480 0.220
N -4.582 -2.030 1.549
C 2.366 0.195 1.309
H 2.287 3.629 -1.581
C -3.605 -0.780 3.320
C -2.793 -0.507 1.246
H 1.454 -1.996 -0.175
H -4.519 -2.600 -0.859
C 2.170 1.977 -0.209
F -4.190 -0.720 -1.444
F -2.594 -2.185 -1.193
N 1.542 -1.616 -1.109
C 1.362 1.903 -2.523
H 0.361 2.229 -2.235
C 3.104 1.453 1.818
H 4.137 1.245 2.092
C 2.391 2.544 -1.587
C 1.423 0.376 -2.502
C -4.523 -1.704 2.843
H 2.595 1.889 2.679
C -3.807 -1.791 -0.712
O -0.072 0.198 -0.679
H -0.214 -2.339 -1.451
H 1.363 0.144 1.730
H 2.380 0.031 -2.895
H 2.890 -0.722 1.570
H 1.162 2.246 0.136
H -5.225 -2.189 3.505
O 3.130 2.400 0.742
H 3.408 2.307 -1.909
H 0.641 -0.057 -3.122
N -2.729 -0.174 2.513
C 2.318 0.464 -0.191
H -3.568 -0.518 4.367
H 1.523 2.245 -3.545
C -3.714 -1.429 0.744
O -1.941 0.134 0.377
C 1.309 -0.214 -1.100

Rotational constants (GHz): 0.433, 0.156, 0.135

O=C(Oc1nccnn1)[C@@](O)(F)[C@@H]1CCCCS1, C10H12FN3O3S:

30
O=C(Oc1nccnn1)[C@@](O)(F)[C@@H]1CCCCS1
N 3.097 -0.939 -1.863
H -1.787 -2.936 1.774
H 5.425 2.025 -1.727
H 6.200 -0.260 -2.519
H -2.947 0.645 1.939
C -0.323 0.985 0.385
C -3.400 0.074 1.130
N 3.504 1.365 -1.388
O 1.968 0.658 1.041
C -1.280 0.069 -0.361
C 1.158 0.651 0.159
O -0.563 1.019 1.727
C -1.849 -1.869 1.563
H -3.810 -1.631 2.377
F -0.462 2.269 -0.146
H -2.845 1.522 -0.370
N 4.360 -1.116 -2.253
C 5.184 -0.079 -2.201
H -1.341 -1.330 2.361
S -0.927 -1.667 0.018
H 0.285 1.177 2.165
C -2.753 0.448 -0.201
C -3.294 -1.415 1.439
H -3.786 -1.994 0.654
H -4.452 0.360 1.086
C 4.757 1.175 -1.764
H -1.014 0.164 -1.413
C 2.758 0.270 -1.462
H -3.293 -0.053 -1.008
O 1.429 0.412 -1.140

Rotational constants (GHz): 0.948, 0.215, 0.196

O=C(Oc1nccnn1)[C@@](O)(F)[C@H]1CCCCS1, C10H12FN3O3S:

30
O=C(Oc1nccnn1)[C@@](O)(F)[C@H]1CCCCS1
N 1.742 1.732 -2.290
H 1.228 -3.061 0.494
C 0.044 1.306 0.297
H 0.661 -0.991 -0.666
C -0.146 -1.638 -0.311
S -2.766 -1.762 0.629
C 0.837 2.375 -1.578
C 2.628 3.787 -2.738
H -1.678 -2.143 2.732
C -1.932 -2.770 1.880
H -0.281 -4.103 2.133
H -1.760 -0.385 -0.949
H 0.687 -1.876 1.669
O 0.956 1.712 0.959
H -2.692 -3.486 2.192
C -1.382 -0.787 -0.009
O -0.791 0.096 2.145
H 3.399 4.352 -3.239
H -1.001 -4.147 0.527
N 2.672 2.471 -2.897
C 1.638 4.400 -1.970
H 1.597 5.473 -1.844
C -0.703 -3.482 1.340
H -0.200 0.773 2.498
F -2.195 1.270 0.830
O -0.125 1.566 -1.016
C 0.356 -2.505 0.842
N 0.707 3.677 -1.370
H -0.410 -2.286 -1.148
C -1.090 0.434 0.857

Rotational constants (GHz): 0.951, 0.206, 0.191

O=C(Oc1ncco1)c1cc(CO)cc2c1CC2, C13H11NO4:

29
O=C(Oc1ncco1)c1cc(CO)cc2c1CC2
C -0.072 0.189 -0.367
C -0.122 1.173 -1.369
C 1.866 2.281 -0.508
C 1.903 1.311 0.471
H 2.655 1.503 2.544
H -0.023 4.637 -1.436
H 0.967 -0.320 2.664
O -2.051 -0.958 -1.065
C 0.727 3.226 -2.540
H 1.601 3.173 -3.188
H -2.819 -5.529 -0.027
C -3.370 -3.955 1.470
O 0.722 4.553 -2.035
H 3.677 0.487 1.507
C 2.659 0.823 1.694
C -2.714 -4.589 0.477
H -0.925 1.126 -2.093
O -0.877 -1.738 0.705
C 1.593 -0.331 1.774
H -0.156 3.033 -3.154
C 0.822 2.193 -1.448
H -4.224 -4.282 2.031
O -1.685 -3.779 0.067
C -1.809 -2.699 0.853
N -2.766 -2.720 1.706
H 1.989 -1.334 1.630
H 2.582 3.090 -0.575
C 0.963 0.288 0.544
C -1.113 -0.850 -0.333

Rotational constants (GHz): 0.944, 0.212, 0.182